# Reaction energies, calculated (isolated molecules, 298.15 K, ±3 kJ/mol)

reaction: type; reaction enthalpy (kJ/mol); Gibbs energy of reaction (kJ/mol)
- OC1CCCC(OC(F)(F)F)S1 + ClCl (chlorine) → OC1CCC(Cl)C(OC(F)(F)F)S1 + Cl (hydrogen chloride): chlorination of a saturated carbon; -121; -119
- OC1CCCC(OC(F)(F)F)S1 + OO (hydrogen peroxide) → O=S1C(O)CCCC1OC(F)(F)F + O (water): oxidation of the sulfur atom with hydrogen peroxide; -212; -206
- OC1CCCC(OC(F)(F)F)S1 + ClCl (chlorine) → OC1SC(OC(F)(F)F)CCC1Cl + Cl (hydrogen chloride): chlorination of a saturated carbon; -125; -123
- OC1CCCC(OC(F)(F)F)S1 → FC(F)(F)OC1CCC=CS1 + O (water): loss of water; 39; -11
- OC1CCCC1C(F)F → FC(F)C1C=CCC1 + O (water): loss of water; 36; -11
- OC1CCCC1C(F)F + ClCl (chlorine) → OC1CCCC1(Cl)C(F)F + Cl (hydrogen chloride): chlorination of a saturated carbon; -127; -123
- OC1CCCC1C(F)F → FC(F)C1=CCCC1 + O (water): loss of water; 40; -10
- OC1CCCC1C(F)F + ClCl (chlorine) → OC1CCC(Cl)C1C(F)F + Cl (hydrogen chloride): chlorination of a saturated carbon; -124; -121
- OC1CCCCCC1 → O=C1CCCCCC1 + [H][H] (hydrogen): loss of hydrogen from the alcohol; 50; 14
- OC1CCCCCC1 + ClCl (chlorine) → OC1CCCCCC1Cl + Cl (hydrogen chloride): chlorination of a saturated carbon; -139; -136
- OC1CCCCCC1 → C1=CCCCCC1 + O (water): loss of water; 35; -13
- OC1CCCCCC1 + ClCl (chlorine) → OC1CCCC(Cl)CC1 + Cl (hydrogen chloride): chlorination of a saturated carbon; -136; -133